Geometry, computed (gas phase, Å, at the energy minimum)

CC(=O)CN(C)C(=O)CBr, C6H10BrNO2:

Rotational constants (GHz): 2.601, 0.402, 0.384

20
C6H10BrNO2
C 0.31 -1.13 -2.91
C 0.21 -0.21 -1.72
O -0.25 0.91 -1.79
C 0.72 -0.77 -0.40
N 0.28 0.01 0.73
C 1.08 1.16 1.10
C -1.03 -0.14 1.05
O -1.74 -0.98 0.52
C -1.62 0.76 2.11
Br -0.93 0.33 3.88
H -0.44 -1.91 -2.79
H 1.29 -1.61 -2.94
H 0.12 -0.58 -3.82
H 1.81 -0.77 -0.43
H 0.38 -1.80 -0.30
H 0.98 1.96 0.37
H 0.80 1.52 2.08
H 2.12 0.86 1.16
H -1.41 1.81 1.94
H -2.68 0.58 2.15

O=N[C@H]([SiH3])CCC(=O)O, C4H9NO3Si:

Rotational constants (GHz): 2.249, 0.777, 0.649

18
C4H9NO3Si
O 0.77 -1.50 1.94
N 1.37 -0.53 1.53
C 0.56 0.41 0.75
Si 0.38 1.96 1.84
C -0.78 -0.12 0.25
C -0.66 -1.21 -0.79
C -0.09 -0.71 -2.09
O 0.18 0.44 -2.35
O 0.07 -1.71 -2.98
H 1.21 0.73 -0.08
H -0.31 2.97 1.03
H -0.44 1.61 3.01
H 1.70 2.44 2.26
H -1.35 0.72 -0.17
H -1.35 -0.50 1.10
H -1.64 -1.65 -1.02
H -0.04 -2.04 -0.45
H 0.43 -1.30 -3.78

CCc1ccc(O)nn1, C6H8N2O:

Rotational constants (GHz): 4.587, 1.017, 0.899

17
C6H8N2O
C 1.53 -1.80 -1.07
C 1.13 -1.42 0.36
C 0.11 -0.32 0.37
C 0.49 1.03 0.31
C -0.50 1.98 0.28
C -1.81 1.50 0.32
O -2.83 2.39 0.31
N -2.13 0.23 0.38
N -1.16 -0.70 0.40
H 2.27 -2.60 -1.07
H 1.95 -0.95 -1.60
H 0.65 -2.14 -1.62
H 0.70 -2.29 0.86
H 2.01 -1.11 0.92
H 1.53 1.30 0.28
H -0.30 3.04 0.24
H -3.64 1.86 0.34

CSc1cnnc(/C=N\c2cnccn2)c1C(F)(F)F, C11H8F3N5S:

Rotational constants (GHz): 0.545, 0.221, 0.191

28
C11H8F3N5S
C 0.07 -0.38 -4.59
S -0.66 0.79 -3.43
C 0.24 0.47 -1.96
C 1.17 -0.57 -1.86
N 1.86 -0.85 -0.76
N 1.69 -0.11 0.33
C 0.82 0.90 0.31
C 0.81 1.65 1.61
N 0.53 1.16 2.74
C 0.03 -0.15 2.82
C 0.51 -0.99 3.84
N 0.05 -2.22 4.00
C -0.92 -2.61 3.17
C -1.42 -1.77 2.18
N -0.94 -0.53 2.00
C 0.06 1.24 -0.81
C -0.93 2.38 -0.80
F -0.56 3.34 -1.65
F -1.06 2.93 0.40
F -2.15 1.96 -1.18
H 1.14 -0.21 -4.71
H -0.14 -1.41 -4.31
H -0.42 -0.16 -5.54
H 1.37 -1.23 -2.69
H 1.13 2.69 1.58
H 1.28 -0.64 4.50
H -1.32 -3.60 3.29
H -2.21 -2.09 1.52

C/N=C(\CC#N)B(O)O, C4H7BN2O2:

Rotational constants (GHz): 2.352, 1.141, 0.851

16
C4H7BN2O2
C -0.89 -1.71 0.97
N 0.33 -1.02 0.60
C 0.30 0.00 -0.17
C -0.97 0.59 -0.79
C -1.89 1.09 0.24
N -2.59 1.46 1.08
B 1.71 0.66 -0.47
O 2.81 0.14 0.11
O 1.77 1.74 -1.29
H -0.65 -2.75 1.16
H -1.68 -1.64 0.23
H -1.26 -1.27 1.90
H -0.70 1.42 -1.45
H -1.49 -0.16 -1.38
H 2.54 -0.62 0.65
H 2.66 2.07 -1.40

C/C=C(\OCCS)n1cnnc1N(C)c1nn[nH]n1, C9H14N8OS:

Rotational constants (GHz): 0.504, 0.252, 0.214

33
C9H14N8OS
C 0.29 0.18 3.08
C 0.31 -0.59 1.80
C 0.89 -0.16 0.68
O 1.67 0.95 0.63
C 1.31 1.93 -0.35
C 2.42 2.96 -0.37
S 4.02 2.29 -0.89
N 0.85 -0.90 -0.53
C 1.91 -1.15 -1.36
N 1.57 -1.94 -2.33
N 0.23 -2.22 -2.18
C -0.18 -1.59 -1.12
N -1.47 -1.68 -0.59
C -2.20 -2.91 -0.90
C -2.21 -0.53 -0.47
N -1.69 0.71 -0.60
N -2.69 1.53 -0.38
N -3.73 0.78 -0.14
N -3.50 -0.53 -0.18
H 0.77 1.15 2.95
H 0.80 -0.36 3.87
H -0.74 0.34 3.41
H -0.17 -1.56 1.76
H 0.36 2.39 -0.06
H 1.19 1.47 -1.33
H 2.17 3.73 -1.10
H 2.52 3.43 0.60
H 4.19 1.49 0.17
H 2.88 -0.71 -1.20
H -1.51 -3.74 -0.82
H -2.62 -2.89 -1.91
H -3.01 -3.02 -0.18
H -4.64 1.16 0.04